Geometry and vibrations, computed (isolated molecules, Å, at the energy minimum)

C=C[C@H]1CCC[C@H](Br)[C@@H]1N(C)[C@H]1CCC[C@H](S)O[C@H]1C, C16H28BrNOS

Frequencies (harmonic, cm-1): 25, 45, 54, 65, 91, 100, 114, 135, 160, 183, 187, 202, 212, 222, 244, 246, 257, 270, 295, 298, 319, 330, 348, 367, 380, 386, 440, 447, 472, 509, 517, 522, 554, 567, 623, 652, 671, 683, 702, 783, 826, 839, 855, 858, 879, 899, 902, 932, 936, 949, 961, 975, 998, 1010, 1018, 1026, 1038, 1059, 1069, 1072, 1090, 1095, 1100, 1108, 1132, 1147, 1150, 1161, 1176, 1193, 1203, 1211, 1235, 1239, 1257, 1277, 1284, 1301, 1303, 1321, 1324, 1328, 1338, 1348, 1354, 1369, 1369, 1377, 1378, 1386, 1394, 1398, 1402, 1405, 1410, 1425, 1434, 1459, 1472, 1481, 1486, 1491, 1494, 1496, 1502, 1505, 1514, 1514, 1529, 1687, 2697, 2908, 2998, 3008, 3010, 3018, 3023, 3026, 3034, 3036, 3045, 3045, 3054, 3063, 3079, 3080, 3082, 3088, 3090, 3094, 3102, 3112, 3131, 3139, 3152, 3157, 3173, 3239
Zero-point energy: 265.2 kcal/mol
Entropy at 298.15 K (vibrations below 60 cm^-1 counted as 60): 628.7 J/(mol K)
Rotational constants (GHz): 0.413, 0.135, 0.121

48
C16H28BrNOS
C -1.228 1.250 2.107
C -1.437 2.765 2.130
C 2.728 -1.160 -2.644
C 1.521 -0.238 -2.757
H -0.733 -2.387 1.574
H 1.438 1.153 4.373
H 2.708 -1.583 0.047
H 2.369 -3.277 0.429
H -3.514 2.807 1.564
H 0.773 -0.672 -3.425
H -1.645 3.084 3.153
H -1.418 3.207 -0.614
C 0.881 0.120 -1.414
C -0.121 0.792 3.015
C -2.325 2.734 -0.220
H 3.358 -1.072 -3.527
H 3.101 -3.144 -1.854
H 1.660 0.427 -0.711
H 1.563 -1.974 1.313
C 2.349 -2.637 -2.466
C 0.669 1.579 3.745
H -1.932 -1.164 1.946
H 0.042 -3.037 -0.253
C 0.020 -0.970 -0.775
H -0.507 3.256 1.827
H -0.815 -1.182 -1.466
H -2.160 0.785 2.448
C 1.930 -2.285 0.337
H 3.338 -0.835 -1.797
H -0.125 1.432 0.336
H 1.851 0.693 -3.220
H -2.038 -2.038 0.426
H -2.652 4.297 1.222
S 2.394 -3.558 -4.025
C 0.761 -2.313 -0.631
H -3.148 3.016 -0.875
H -1.895 0.910 -1.298
H 0.035 -0.279 3.063
N -0.487 -0.569 0.545
O 1.060 -2.835 -1.929
C -2.104 1.232 -0.281
C -2.564 3.210 1.206
C -0.963 0.804 0.656
Br -3.809 0.325 0.105
H 0.260 0.999 -1.586
C -1.341 -1.591 1.143
H 1.573 -2.733 -4.688
H 0.578 2.656 3.746

C=C[C@H]1CCC[C@H](Br)[C@@H]1N(C)[C@H]1CCC[C@H](S)O[C@@H]1C, C16H28BrNOS

Frequencies (harmonic, cm-1): 17, 34, 39, 70, 88, 100, 104, 122, 127, 150, 168, 185, 194, 215, 224, 237, 246, 265, 274, 295, 308, 324, 345, 349, 365, 395, 420, 443, 456, 478, 501, 509, 517, 543, 588, 644, 671, 675, 749, 779, 835, 850, 854, 870, 877, 897, 903, 929, 936, 967, 973, 978, 995, 1020, 1023, 1023, 1045, 1063, 1067, 1077, 1082, 1106, 1114, 1119, 1129, 1133, 1147, 1160, 1177, 1184, 1207, 1215, 1238, 1254, 1261, 1264, 1272, 1293, 1308, 1315, 1322, 1331, 1335, 1347, 1352, 1358, 1368, 1374, 1381, 1384, 1389, 1390, 1395, 1401, 1403, 1417, 1429, 1452, 1466, 1479, 1482, 1491, 1497, 1499, 1501, 1501, 1503, 1509, 1526, 1683, 2701, 2948, 2989, 2997, 3010, 3013, 3022, 3022, 3033, 3036, 3041, 3045, 3046, 3059, 3075, 3081, 3083, 3083, 3092, 3096, 3096, 3106, 3121, 3125, 3136, 3144, 3157, 3228
Zero-point energy: 264.4 kcal/mol
Entropy at 298.15 K (vibrations below 60 cm^-1 counted as 60): 639.9 J/(mol K)
Rotational constants (GHz): 0.433, 0.141, 0.118

48
C16H28BrNOS
H 4.751 -1.455 -0.524
H 2.288 -3.218 -0.387
N -0.716 -0.474 -0.124
C -2.120 1.115 1.310
H -0.845 -1.108 -2.688
Br -3.308 0.386 -1.742
C -1.278 -1.560 0.651
C 2.997 -2.612 -0.959
H -3.035 0.547 1.130
H -2.601 3.264 -2.000
O 2.292 -1.794 -1.861
C -2.501 2.605 1.392
H -1.600 3.177 1.629
C 0.702 -0.590 -0.451
H -2.073 -0.077 3.185
H -0.068 0.861 4.136
C 3.844 -1.777 -0.010
H 0.647 -0.308 -3.220
H -3.334 4.205 0.216
H 0.156 1.959 2.672
H -1.055 1.308 -1.986
H 0.994 0.364 -0.904
H -1.054 -2.505 0.158
H 3.186 0.263 -0.201
H -1.250 3.495 -0.896
C -3.116 3.142 0.108
H -2.362 -1.472 0.672
H 0.383 -2.011 -3.601
C -1.531 0.682 2.632
H 1.255 -0.068 1.530
H -3.184 2.741 2.232
H 3.573 -0.223 1.434
C 0.223 -1.242 -2.849
H 4.857 -2.989 -2.355
H 1.435 -1.774 1.223
H -4.063 2.637 -0.092
H 0.519 -2.605 -1.223
C -1.172 0.891 0.118
H -0.291 1.520 0.320
H -0.912 -1.624 1.682
C -0.426 1.195 3.172
H 4.157 -2.422 0.812
S 3.977 -3.857 -1.842
C -1.764 1.464 -1.176
C 3.087 -0.555 0.515
C -2.169 2.921 -1.061
C 1.598 -0.786 0.782
C 0.905 -1.636 -1.559

C=C[C@H]1CCC[C@H](C(=O)[C@@H]2C[C@H](OCC)C[C@@]2(S)C#N)N1, C16H24N2O2S

Frequencies (harmonic, cm-1): 15, 27, 35, 48, 64, 75, 91, 121, 131, 141, 144, 153, 172, 197, 220, 240, 254, 256, 300, 312, 324, 333, 344, 346, 396, 406, 443, 460, 476, 493, 503, 515, 564, 582, 611, 652, 701, 722, 780, 808, 817, 826, 851, 874, 887, 893, 900, 910, 922, 937, 942, 959, 976, 980, 1020, 1034, 1045, 1068, 1072, 1075, 1089, 1098, 1111, 1113, 1123, 1148, 1167, 1170, 1181, 1190, 1204, 1230, 1241, 1258, 1270, 1286, 1297, 1305, 1309, 1318, 1328, 1341, 1355, 1364, 1369, 1372, 1380, 1390, 1393, 1401, 1412, 1447, 1453, 1482, 1484, 1492, 1494, 1505, 1507, 1509, 1509, 1533, 1692, 1762, 2282, 2696, 2967, 2978, 2992, 3024, 3028, 3031, 3036, 3043, 3051, 3057, 3066, 3080, 3088, 3100, 3107, 3123, 3132, 3137, 3140, 3146, 3156, 3239, 3487
Zero-point energy: 239.8 kcal/mol
Entropy at 298.15 K (vibrations below 60 cm^-1 counted as 60): 643.3 J/(mol K)
Rotational constants (GHz): 0.494, 0.150, 0.145

45
C16H24N2O2S
H -1.365 1.857 -3.328
H 0.757 -0.232 -0.655
C 2.087 -4.022 2.191
H 2.419 6.333 -2.328
C -0.685 0.217 0.842
C -1.325 -1.471 2.626
H -1.621 -3.113 4.000
N -0.425 -2.164 0.404
H -2.359 -1.498 2.268
H 2.270 3.871 -2.734
C 0.300 2.400 -1.994
N -0.026 -1.193 -3.507
H 2.010 -3.054 0.340
C 1.451 5.842 -2.413
H -1.362 -2.218 0.017
H 1.091 5.955 -3.434
C -0.481 -0.495 -2.704
O 0.288 3.792 -2.178
H 1.589 1.974 -0.254
H 1.569 -4.480 3.021
H 0.621 -1.087 1.813
C -0.927 -2.824 3.210
H -3.014 0.704 -0.446
H -1.916 -4.070 1.769
C -0.047 -3.489 0.920
C 0.544 1.943 -0.554
H 0.750 6.336 -1.743
C -0.015 0.516 -0.491
H 3.166 -4.008 2.233
H 0.059 -2.732 3.670
H 1.948 4.262 -1.038
C -1.084 1.846 -2.279
H -1.267 -0.684 3.377
C 1.441 -3.502 1.148
H -0.242 -4.188 0.102
H -0.034 2.592 0.106
C -0.897 -3.900 2.126
H 1.037 1.942 -2.668
C 1.572 4.380 -2.059
H -1.806 2.435 -1.711
O -1.372 1.046 1.397
H -0.546 -4.851 2.531
S -2.702 -0.243 -1.340
C -0.417 -1.147 1.450
C -1.034 0.423 -1.702